Distorted molecules: computed positions (Å) and forces (eV/Å, ±0.009); atoms in the order of the SMILES, hydrogens last

## CC(=O)N/C=C\C(=O)OO

Energy above the relaxed shape: 6.292 eV

atom  x (Å)   y (Å)   z (Å)   Fx (eV/Å)  Fy (eV/Å)  Fz (eV/Å)
C1    1.465   1.098   -2.274  -2.477     11.628     -8.746
C2    1.475   -0.107  -1.693  -7.527     5.420      6.260
O3    2.299   -0.788  -1.906  10.553     -11.544    -3.157
N4    0.692   -0.123  -0.581  -4.476     -2.063     4.137
C5    0.288   -1.315  0.278   10.971     2.650      -13.651
C6    -0.436  -1.352  1.220   -7.589     -0.499     9.219
C7    -1.301  -0.128  1.578   1.348      -7.567     3.079
O8    -1.169  0.955   1.184   -1.325     2.100      0.045
O9    -2.198  -0.773  2.762   1.208      4.703      -3.305
O10   -2.964  0.470   3.111   -0.745     -1.088     1.186
H11   0.729   1.013   -3.394  1.982      0.040      3.095
H12   0.953   2.146   -1.878  1.002      -3.157     -0.191
H13   2.447   1.553   -2.782  -1.813     -1.790     1.460
H14   0.005   0.591   -0.401  0.455      0.598      -0.706
H15   0.968   -2.023  -0.226  -0.702     -0.835     1.357
H16   -0.370  -2.352  1.721   -1.191     1.402      0.200
H17   -2.650  1.151   2.507   0.324      -0.001     -0.281

## C#CC/C=C/O[C@@H](C=C)C(=O)OC

Energy above the relaxed shape: 1.323 eV

atom  x (Å)   y (Å)   z (Å)   Fx (eV/Å)  Fy (eV/Å)  Fz (eV/Å)
C1    -3.739  -1.740  -2.678  0.032      0.028      -0.007
C2    -2.705  -1.122  -2.702  0.081      -0.044     0.214
C3    -1.448  -0.369  -2.700  -0.083     -0.504     -2.770
C4    -0.654  -0.486  -1.530  -8.453     4.919      6.252
C5    0.457   -0.926  -1.232  6.682      -3.104     -0.678
O6    1.202   -1.038  -0.102  -0.426     0.201      0.079
C7    0.620   -0.532  1.084   -0.115     0.045      0.071
C8    1.520   -0.912  2.217   0.037      -0.002     -0.006
C9    1.070   -1.448  3.348   -0.032     -0.008     -0.012
C10   0.463   0.987   1.050   -0.026     -0.037     0.049
O11   -0.483  1.566   1.515   -0.009     0.027      0.024
O12   1.522   1.581   0.499   0.024      0.011      -0.038
C13   1.445   3.012   0.466   -0.003     -0.004     -0.031
H14   -4.648  -2.288  -2.662  0.001      0.008      -0.009
H15   -0.785  -0.774  -3.466  -0.336     0.011      -0.766
H16   -1.664  0.663   -2.983  0.111      0.011      0.190
H17   -1.315  -0.007  -0.520  1.810      -1.293     -2.684
H18   0.996   -1.333  -2.076  0.674      -0.296     0.065
H19   -0.379  -0.945  1.234   0.006      0.025      0.016
H20   2.571   -0.697  2.069   -0.003     -0.003     0.004
H21   1.741   -1.686  4.159   0.015      0.002      0.011
H22   0.019   -1.659  3.489   0.013      0.004      -0.002
H23   0.568   3.325   -0.095  0.007      0.002      0.007
H24   2.353   3.339   -0.026  -0.001     0.001      0.001
H25   1.385   3.409   1.475   -0.005     0.000      0.021

## COC(=O)c1cccc(OC)c1

Energy above the relaxed shape: 5.546 eV

atom  x (Å)   y (Å)   z (Å)   Fx (eV/Å)  Fy (eV/Å)  Fz (eV/Å)
C1    -1.790  -2.439  -2.708  4.156      -5.801     5.100
O2    -1.586  -1.823  -1.452  -1.699     2.209      2.219
C3    -0.477  -0.912  -1.315  -6.234     -3.451     2.821
O4    0.213   -0.999  -2.201  6.380      1.558      -5.510
C5    -0.362  -0.181  -0.011  -12.753    -10.439    -3.468
C6    -1.390  -0.536  0.882   1.082      5.161      5.628
C7    -1.373  0.305   2.170   4.595      -1.554     -6.937
C8    -0.230  1.139   2.279   -1.027     0.060      3.292
C9    0.774   1.110   1.374   2.826      1.378      -3.861
O10   1.865   1.920   1.604   0.141      0.825      2.732
C11   2.963   2.124   0.761   -1.914     2.028      -5.202
C12   0.621   0.490   0.049   10.710     8.350      4.962
H13   -1.757  -1.889  -3.512  0.261      3.158      -3.996
H14   -0.884  -3.244  -2.641  -1.596     1.731      -1.382
H15   -2.585  -3.145  -2.672  -1.257     0.296      0.379
H16   -2.248  -1.098  0.803   -1.182     -1.425     -1.160
H17   -2.090  0.327   2.853   -2.973     -0.227     2.724
H18   -0.050  1.729   3.251   -0.320     -0.829     -1.766
H19   2.409   2.478   -0.310  1.537      -0.256     2.235
H20   3.281   1.180   0.371   1.315      -0.583     0.474
H21   3.792   3.008   0.892   -2.411     -2.566     0.844
H22   1.342   0.494   -0.740  0.365      0.381      -0.128

## CC(=O)OCOC(=O)OCP(C)C

Energy above the relaxed shape: 4.173 eV

atom  x (Å)   y (Å)   z (Å)   Fx (eV/Å)  Fy (eV/Å)  Fz (eV/Å)
C1    3.398   3.294   -1.656  -5.387     -0.766     1.839
C2    3.201   2.632   -0.257  9.028      1.533      0.849
O3    4.196   2.578   0.598   -4.375     0.193      -3.080
O4    2.098   2.087   -0.110  -3.982     -2.347     -0.277
C5    1.917   1.278   1.051   -0.036     1.843      2.672
O6    0.635   0.741   1.078   1.448      -2.644     -2.876
C7    0.689   -0.467  0.229   -13.333    6.083      9.108
O8    1.491   -0.917  -0.342  7.974      -4.541     -5.880
O9    -0.776  -0.897  0.516   3.968      -0.309     -2.536
C10   -1.030  -2.053  -0.335  3.782      -1.130     -1.822
P11   -2.704  -2.617  -0.271  -0.341     -0.963     -2.206
C12   -2.878  -2.576  1.436   2.374      2.154      5.284
C13   -3.508  -1.073  -0.747  -2.457     -0.825     -1.960
H14   3.091   2.549   -2.452  0.706      1.065      0.847
H15   4.317   3.735   -1.682  2.292      0.896      -0.474
H16   2.543   4.095   -1.564  1.656      -1.129     -0.857
H17   2.722   0.468   1.109   -0.926     1.618      0.179
H18   1.789   2.099   1.849   1.260      -1.839     -0.466
H19   -0.745  -1.903  -1.502  -0.655     0.244      2.575
H20   -0.252  -2.922  -0.058  -1.829     1.671      -0.300
H21   -3.815  -2.724  1.813   -2.938     -0.731     0.334
H22   -2.642  -1.556  2.042   -0.113     -1.799     -1.871
H23   -2.287  -3.302  2.066   -0.183     0.374      -1.259
H24   -4.621  -1.145  -0.592  0.908      -0.314     -0.370
H25   -3.355  -0.747  -1.810  0.058      -0.517     1.029
H26   -3.252  -0.331  -0.093  1.101      2.180      1.516

## CC(=O)NC[C@@H](O)CC#N

Energy above the relaxed shape: 1.013 eV

atom  x (Å)   y (Å)   z (Å)   Fx (eV/Å)  Fy (eV/Å)  Fz (eV/Å)
C1    1.153   1.963   -1.732  1.376      -0.363     -3.456
C2    0.873   0.587   -1.195  0.193      -0.093     -0.318
O3    1.770   -0.238  -1.046  -0.013     0.000      0.066
N4    -0.409  0.310   -0.882  -0.068     0.053      0.003
C5    -0.852  -1.012  -0.463  0.008      0.028      -0.004
C6    -0.313  -1.484  0.893   -0.004     0.022      0.013
O7    0.945   -2.095  0.803   -0.010     -0.024     0.016
C8    -0.256  -0.343  1.922   -0.017     -0.018     0.000
C9    -1.517  0.392   1.993   0.034      -0.019     0.000
N10   -2.528  0.953   1.975   -0.029     0.016      -0.001
H11   0.271   2.598   -1.762  0.065      -0.012     -0.253
H12   1.678   1.830   -3.039  -1.710     0.428      4.240
H13   1.918   2.429   -1.115  0.129      -0.029     -0.277
H14   -1.099  1.032   -0.986  0.004      -0.011     -0.006
H15   -1.938  -0.973  -0.423  0.008      0.004      0.002
H16   -0.558  -1.750  -1.209  0.006      -0.006     -0.007
H17   -1.002  -2.246  1.259   0.000      -0.005     0.003
H18   1.463   -1.577  0.165   0.016      0.018      -0.016
H19   -0.013  -0.756  2.898   0.002      0.001      -0.005
H20   0.537   0.350   1.644   0.008      0.008      0.002

## CS/C=C\c1ccc(F)cc1

Energy above the relaxed shape: 1.557 eV

atom  x (Å)   y (Å)   z (Å)   Fx (eV/Å)  Fy (eV/Å)  Fz (eV/Å)
C1    -3.405  0.693   -1.968  -0.800     -2.213     -3.080
S2    -1.990  0.902   -1.037  1.675      3.133      -0.013
C3    -1.781  -0.609  -0.439  2.154      -4.494     2.743
C4    -0.668  -1.204  0.268   -2.367     5.110      -2.709
C5    0.615   -0.482  0.554   -2.905     -6.098     -0.465
C6    0.744   0.814   0.534   1.509      5.712      0.333
C7    1.995   1.399   0.820   -0.044     -1.843     0.366
C8    3.022   0.524   1.136   2.845      0.889      -0.314
F9    4.330   0.992   1.340   -1.475     0.370      -0.003
C10   2.986   -0.837  1.121   -6.408     0.513      -1.240
C11   1.649   -1.354  0.825   4.046      1.792      1.090
H12   -4.225  0.358   -1.410  -1.260     -0.177     1.179
H13   -3.318  -0.133  -2.772  0.305      1.298      1.025
H14   -3.680  1.583   -2.489  0.017      0.725      -0.154
H15   -2.689  -1.219  -0.582  0.709      -0.059     0.213
H16   -0.803  -2.179  0.541   -0.091     -2.284     0.736
H17   -0.045  1.541   0.370   -0.141     -0.507     -0.081
H18   2.156   2.434   0.861   0.126      1.116      -0.065
H19   3.743   -1.476  1.284   2.672      -1.694     0.640
H20   1.551   -2.393  0.891   -0.565     -1.289     -0.197

## COC(=O)[C@@H]1N[C@H]1O

Energy above the relaxed shape: 1.288 eV

atom  x (Å)   y (Å)   z (Å)   Fx (eV/Å)  Fy (eV/Å)  Fz (eV/Å)
C1    0.346   -1.057  2.569   0.888      -0.548     1.690
O2    0.743   -0.895  1.254   0.002      0.582      -1.797
C3    0.052   0.043   0.598   -0.860     1.424      -1.228
O4    -0.834  0.747   1.087   1.342      -1.328     -0.450
C5    0.455   0.188   -0.902  -3.411     1.988      2.923
N6    -0.013  1.506   -1.499  0.875      -2.294     -1.410
C7    -0.748  0.304   -1.834  8.027      0.441      -2.932
O8    -0.409  -0.190  -3.147  -6.876     -5.216     4.600
H9    0.973   -1.851  2.983   -0.132     0.190      -0.097
H10   -0.671  -1.336  2.649   -1.089     -0.269     -0.034
H11   0.498   -0.151  3.133   0.045      0.323      0.190
H12   1.414   -0.140  -1.101  1.468      -0.657     -1.049
H13   -0.500  2.091   -0.881  -0.735     0.617      1.424
H14   -1.611  0.102   -1.433  -4.857     -1.063     1.468
H15   0.127   0.376   -3.484  5.313      5.808      -3.300

## O=[N+]([O-])[C@@H]1C=C1C1CC1

Energy above the relaxed shape: 0.484 eV

atom  x (Å)   y (Å)   z (Å)   Fx (eV/Å)  Fy (eV/Å)  Fz (eV/Å)
O1    2.275   0.651   2.117   0.847      -0.453     1.794
N2    1.821   0.913   1.051   -1.399     1.764      -2.336
O3    1.501   2.051   0.647   0.447      -0.998     0.651
C4    1.551   -0.207  0.095   1.185      -0.328     0.395
C5    1.587   0.101   -1.349  1.625      0.476      -1.251
C6    0.437   -0.047  -0.816  -3.069     -0.651     -0.476
C7    -1.040  -0.158  -0.873  1.863      -0.748     4.905
C8    -1.695  -1.159  0.218   -0.241     3.226      -2.515
C9    -1.746  0.344   0.391   0.623      -1.253     -0.447
H10   1.945   -1.123  0.543   -0.318     0.181      -0.089
H11   2.222   0.337   -2.217  -0.473     -0.251     0.854
H12   -1.528  -0.015  -1.743  -1.266     0.254      -2.702
H13   -1.012  -1.681  0.783   1.147      -1.174     1.053
H14   -2.555  -1.628  -0.199  -0.412     -0.454     0.172
H15   -1.150  0.784   1.160   0.450      0.070      0.259
H16   -2.659  0.849   0.262   -1.009     0.339      -0.266